# Computed tautomeric equilibria (gas phase, 298.15 K, ±1.7 kJ/mol)

{"tautomer_a": "OC#CCC1CCC1", "tautomer_b": "O=C=CCC1CCC1", "delta_h_a_to_b_kj_per_mol": -125.0, "delta_g_a_to_b_kj_per_mol": -121.0, "b_at_equilibrium": ">99"}
{"tautomer_a": "CC(O)=C1CCN(F)C1", "tautomer_b": "CC(=O)C1CCN(F)C1", "delta_h_a_to_b_kj_per_mol": -41.8, "delta_g_a_to_b_kj_per_mol": -42.4, "b_at_equilibrium": ">99"}
{"tautomer_a": "C=C(O)C1CCN(F)C1", "tautomer_b": "CC(=O)C1CCN(F)C1", "delta_h_a_to_b_kj_per_mol": -46.2, "delta_g_a_to_b_kj_per_mol": -51.7, "b_at_equilibrium": ">99"}